Bonds broken and formed, calculated (isolated molecules, 298.15 K, bond dissociation enthalpies in kcal/mol, ±0.4 kcal/mol)

Oc1cc(S)on1 + [H][H] (hydrogen) → S (hydrogen sulfide) + Oc1ccon1
Broken: S-C in Oc1cc(S)on1 93.1, H-H in [H][H] (hydrogen) 104.1
Formed: S-H in S (hydrogen sulfide) 90.9, C-H in Oc1ccon1 118.5
ΔH = 197.2 - 209.4 = -12.2 kcal/mol